Conformers, computed (gas phase, atoms numbered as in the SMILES, hydrogens last, ±0.4 kJ/mol)

**COC(CCCl)(OC)OC**

conformer: shape, relative energy (kJ/mol)
- 1: C1-O2-C3-C4 57°; O2-C3-C4-C5 170°; C3-C4-C5-Cl6 179°; O2-C3-O7-C8 -60°; O2-C3-O9-C10 -57°, 0.00
- 2: C1-O2-C3-C4 60°; O2-C3-C4-C5 57°; C3-C4-C5-Cl6 -180°; O2-C3-O7-C8 -56°; O2-C3-O9-C10 179°, 1.33
- 3: C1-O2-C3-C4 -139°; O2-C3-C4-C5 65°; C3-C4-C5-Cl6 179°; O2-C3-O7-C8 179°; O2-C3-O9-C10 -54°, 6.70
- 4: C1-O2-C3-C4 58°; O2-C3-C4-C5 172°; C3-C4-C5-Cl6 -89°; O2-C3-O7-C8 -49°; O2-C3-O9-C10 -62°, 6.81
- 5: C1-O2-C3-C4 137°; O2-C3-C4-C5 54°; C3-C4-C5-Cl6 -179°; O2-C3-O7-C8 180°; O2-C3-O9-C10 55°, 7.13

**N#C[C@@H]1C[C@@H](C(N)=O)C(=O)O1**

- 1: C4-C5-C6-N7 164°; C5-C6-N7-H16 -19°; hydrogen bond N7-H···O10 2.09 Å, 0.00
- 2: C4-C5-C6-N7 173°; C5-C6-N7-H16 -174°, 1.69

17
N#C[C@@H]1C[C@@H](C(N)=O)C(=O)O1 conformer 1, 0.00 kJ/mol
N -1.11 3.57 -0.56
C -0.64 2.59 -0.95
C -0.08 1.31 -1.43
C -0.87 0.11 -0.90
C -0.17 -0.17 0.41
C -0.24 -1.64 0.84
N 0.64 -2.00 1.79
O -1.09 -2.37 0.36
C 1.24 0.36 0.19
O 2.23 0.15 0.83
O 1.25 1.16 -0.91
H -0.00 1.34 -2.51
H -1.93 0.32 -0.80
H -0.75 -0.74 -1.58
H -0.59 0.42 1.23
H 1.45 -1.43 1.95
H 0.66 -2.98 2.05

17
N#C[C@@H]1C[C@@H](C(N)=O)C(=O)O1 conformer 2, 1.69 kJ/mol
N 2.21 -3.36 1.09
C 1.77 -2.37 0.71
C 1.21 -1.09 0.27
C 0.05 -0.60 1.14
C -0.80 0.15 0.13
C -0.46 1.64 0.05
N -1.10 2.30 -0.94
O 0.30 2.17 0.84
C -0.46 -0.52 -1.19
O -1.04 -0.41 -2.23
O 0.67 -1.25 -1.06
H 2.01 -0.35 0.22
H 0.40 0.05 1.94
H -0.49 -1.45 1.55
H -1.87 0.05 0.30
H -0.85 3.26 -1.11
H -1.54 1.78 -1.68

**N#C[C@@H]1C[C@H](C(N)=O)C(=O)O1**

- 1: C4-C5-C6-N7 -161°; C5-C6-N7-H16 18°; hydrogen bond N7-H···O10 2.07 Å, 0.00
- 2: C4-C5-C6-N7 -164°; C5-C6-N7-H16 177°; hydrogen bond N7-H···O10 2.20 Å, 1.62

17
N#C[C@@H]1C[C@H](C(N)=O)C(=O)O1 conformer 1, 0.00 kJ/mol
N -1.00 -3.86 0.98
C -0.97 -2.71 1.02
C -0.97 -1.25 1.04
C -0.94 -0.62 -0.36
C -0.17 0.66 -0.11
C 0.58 1.17 -1.34
N 1.58 2.04 -1.09
O 0.23 0.82 -2.45
C 0.69 0.33 1.10
O 1.64 0.92 1.52
O 0.23 -0.79 1.70
H -1.82 -0.91 1.62
H -1.94 -0.47 -0.75
H -0.39 -1.25 -1.06
H -0.83 1.47 0.21
H 1.95 2.10 -0.15
H 2.13 2.34 -1.87

17
N#C[C@@H]1C[C@H](C(N)=O)C(=O)O1 conformer 2, 1.62 kJ/mol
N 0.89 -0.83 3.02
C 0.41 -0.02 2.35
C -0.21 1.01 1.51
C -1.26 0.45 0.54
C -0.46 0.21 -0.72
C -0.07 -1.26 -0.92
N 0.91 -1.46 -1.83
O -0.66 -2.15 -0.34
C 0.75 1.11 -0.57
O 1.57 1.37 -1.40
O 0.80 1.61 0.69
H -0.60 1.80 2.15
H -2.03 1.20 0.38
H -1.71 -0.47 0.91
H -0.99 0.52 -1.62
H 1.23 -2.40 -1.98
H 1.44 -0.68 -2.18

**CP(C)C=C=CCN**

- 1: C1-P2-C4-C5 -116°; C5-C6-C7-N8 -1°; C6-C7-N8-H19 -59°, 0.00
- 2: C1-P2-C4-C5 116°; C5-C6-C7-N8 122°; C6-C7-N8-H19 -65°, 1.62
- 3: C1-P2-C4-C5 11°; C5-C6-C7-N8 117°; C6-C7-N8-H19 -56°, 1.83
- 4: C1-P2-C4-C5 -39°; C5-C6-C7-N8 124°; C6-C7-N8-H19 176°, 6.43
- 5: C1-P2-C4-C5 56°; C5-C6-C7-N8 121°; C6-C7-N8-H19 176°, 6.53

**CCNC(=S)Nc1ccncc1**

- 1: C1-C2-N3-C4 83°; C2-N3-C4-S5 4°; N3-C4-N6-C7 -11°; C4-N6-C7-C8 151°, 0.00
- 2: C1-C2-N3-C4 -176°; C2-N3-C4-S5 3°; N3-C4-N6-C7 -7°; C4-N6-C7-C8 149°, 0.81
- 3: C1-C2-N3-C4 -83°; C2-N3-C4-S5 -4°; N3-C4-N6-C7 -175°; C4-N6-C7-C8 28°, 11.13
- 4: C1-C2-N3-C4 -174°; C2-N3-C4-S5 176°; N3-C4-N6-C7 180°; C4-N6-C7-C8 153°, 11.84
- 5: C1-C2-N3-C4 76°; C2-N3-C4-S5 -141°; N3-C4-N6-C7 44°; C4-N6-C7-C8 178°, 12.41

**Nc1ccc(COC(=O)/C=C/Cl)cc1**

- 1: H15-N1-C2-C3 -26°; C4-C5-C6-O7 95°; C5-C6-O7-C8 -85°; C6-O7-C8-O9 -2°; O7-C8-C10-C11 180°, 0.00
- 2: H15-N1-C2-C3 26°; C4-C5-C6-O7 87°; C5-C6-O7-C8 86°; C6-O7-C8-O9 4°; O7-C8-C10-C11 4°, 2.03
- 3: H15-N1-C2-C3 26°; C4-C5-C6-O7 89°; C5-C6-O7-C8 179°; C6-O7-C8-O9 0°; O7-C8-C10-C11 -180°, 2.89
- 4: H15-N1-C2-C3 25°; C4-C5-C6-O7 90°; C5-C6-O7-C8 -180°; C6-O7-C8-O9 0°; O7-C8-C10-C11 0°, 3.86
- 5: H15-N1-C2-C3 -157°; C4-C5-C6-O7 96°; C5-C6-O7-C8 179°; C6-O7-C8-O9 1°; O7-C8-C10-C11 0°, 3.92